## Enthalpies of isomers of C7H13NOS, calculated (gas phase, 298.15 K, from a machine-learned potential, ±1.9 kJ/mol)

isomer: ΔH relative to the lowest isomer listed (kJ/mol)
- CS[C@@H]1CCN(C(C)=O)C1: 0
- C1N[C@@H]2CCSC[C@H]2CO1: 47
- C1CC[C@@H]2OCN[C@@H]2SC1: 82
- C1C[C@@H]2OCS[C@H]2CCN1: 89
- CSCN(C=O)CC1CC1: 108
- C=C(S)[C@@H]1CCC[C@H]1NO: 224